Enthalpies of isomers (calculated, gas phase, 298.15 K)

C16H18N2O5 (±1.4 kJ/mol)

isomer: relative enthalpy (kJ/mol)
C[C@@H]1Oc2ccccc2[C@@H](/C=C(/C[C@H](O)NO)c2cnco2)O1: 12
C[C@@H]1Oc2ccccc2[C@@H](/C=C(\C[C@H](O)NO)c2cnco2)O1: 6
C[C@@H]1Oc2ccccc2[C@H](/C=C(/C[C@H](O)NO)c2cnco2)O1: 3
C[C@@H]1Oc2ccccc2[C@H](/C=C(/C[C@@H](O)NO)c2cnco2)O1: 0

C13H21BFNO6S (±1.4 kJ/mol)

CSCO[C@@]1([C@@H](O)OB(O)c2ccoc2)C[C@@H](CO)NC[C@H]1F: 36
CSCO[C@@]1([C@@H](O)OB(O)c2ccoc2)C[C@H](CO)NC[C@H]1F: 5
CSCO[C@@]1([C@@H](O)OB(O)c2ccoc2)C[C@H](CO)NC[C@@H]1F: 0

C11H20N2O2 (±1 kJ/mol)

C=C[C@@H]1[C@H](CNC(C)=O)CN[C@@H]1CCO: 13
C=C[C@@H]1[C@H](CNC(C)=O)CN[C@H]1CCO: 10
C=C[C@@H]1[C@@H](CNC(C)=O)CN[C@@H]1CCO: 6
C=C[C@@H]1[C@@H](CNC(C)=O)CN[C@H]1CCO: 0

C12H18O3S (±3 kJ/mol)

COc1cc(C)c(S)c(O[C@@H](C)CCO)c1: 35
CC(C)(C)CS(=O)(=O)c1ccccc1CO: 0